**Electron affinities of radicals, calculated (gas phase, 298.15 K, ±0.6 kcal/mol)**

radical: anion; electron affinity (kcal/mol)
- CS(=O)(=O)[C]1CC(=O)N(C(F)(F)F)C1: CS(=O)(=O)[C-]1CC(=O)N(C(F)(F)F)C1; 62.0
- C[Si](C)([CH]S(N)(=O)=O)c1oc(OCc2ccco2)nc1C(=O)O: C[Si](C)([CH-]S(N)(=O)=O)c1oc(OCc2ccco2)nc1C(=O)O; 67.9
- [CH2]S(=O)(=O)C1CC(=O)N(C(F)(F)F)C1: [CH2-]S(=O)(=O)C1CC(=O)N(C(F)(F)F)C1; 68.4
- CS(=O)(=O)C1[CH]C(=O)N(C(F)(F)F)C1: CS(=O)(=O)C1[CH-]C(=O)N(C(F)(F)F)C1; 68.6
- C1CCC2=C(C1)[N]N=N2: C1CCc2[n-]nnc2C1; 71.3
- C=CC1=N[N]N=C1: C=Cc1cn[n-]n1; 75.2
- C[Si](C)(CS([NH])(=O)=O)c1oc(OCc2ccco2)nc1C(=O)O: C[Si](C)(CS([NH-])(=O)=O)c1oc(OCc2ccco2)nc1C(=O)O; 78.5
- C[Si](C)(CS(N)(=O)=O)c1oc(OCc2ccco2)nc1C([O])=O: C[Si](C)(CS(N)(=O)=O)c1oc(OCc2ccco2)nc1C(=O)[O-]; 97.8